## Vibrations (computed, isolated molecules, harmonic)

### F[C@H]1CCCNCC1, C6H12FN

Harmonic vibrations (cm^-1): 125, 153, 243, 270, 318, 362, 439, 459, 531, 673, 714, 782, 846, 865, 886, 920, 955, 989, 1036, 1059, 1089, 1116, 1163, 1197, 1222, 1240, 1274, 1293, 1305, 1366, 1374, 1384, 1404, 1412, 1417, 1425, 1462, 1478, 1487, 1508, 1512, 1525, 2963, 2999, 3039, 3045, 3052, 3059, 3064, 3082, 3093, 3096, 3103, 3562
Zero-point energy: 475 kJ/mol
Entropy at 298.15 K (vibrations below 60 cm^-1 counted as 60): 353.0 J/(mol K)
Rotational constants (GHz): 2.905, 1.926, 1.423

### CCO/C(=C/NC(=O)N[C@H]1CCCCN1)c1c(Cl)ncc(F)c1C, C16H22ClFN4O2

Harmonic vibrations (cm^-1): 9, 20, 31, 38, 57, 66, 89, 92, 96, 103, 109, 132, 143, 166, 180, 221, 238, 254, 257, 274, 292, 308, 328, 342, 346, 365, 376, 398, 408, 452, 457, 475, 486, 522, 542, 573, 586, 614, 639, 657, 688, 698, 737, 760, 777, 780, 821, 830, 841, 861, 864, 874, 910, 913, 929, 942, 958, 971, 989, 1031, 1060, 1065, 1074, 1082, 1100, 1133, 1150, 1156, 1169, 1189, 1196, 1205, 1214, 1242, 1244, 1258, 1270, 1292, 1297, 1301, 1309, 1334, 1337, 1350, 1370, 1379, 1390, 1394, 1401, 1405, 1417, 1425, 1443, 1455, 1477, 1488, 1491, 1491, 1493, 1494, 1496, 1497, 1507, 1510, 1530, 1582, 1613, 1634, 1732, 1770, 2965, 3010, 3022, 3023, 3027, 3030, 3047, 3052, 3053, 3076, 3083, 3090, 3097, 3117, 3133, 3139, 3158, 3192, 3246, 3394, 3484, 3620
Zero-point energy: 992 kJ/mol
Entropy at 298.15 K (vibrations below 60 cm^-1 counted as 60): 685.0 J/(mol K)
Rotational constants (GHz): 0.285, 0.167, 0.133

### CCO/C(=C\NC(=O)N[C@H]1CCCCN1)c1c(Cl)ncc(F)c1C, C16H22ClFN4O2

Harmonic vibrations (cm^-1): 13, 15, 28, 34, 49, 56, 67, 75, 81, 102, 116, 128, 142, 148, 176, 198, 237, 250, 255, 275, 294, 304, 318, 339, 351, 355, 375, 385, 401, 408, 463, 475, 482, 506, 519, 540, 560, 592, 610, 627, 661, 675, 708, 772, 776, 799, 819, 822, 838, 848, 868, 880, 893, 916, 926, 944, 956, 975, 1022, 1031, 1060, 1063, 1075, 1099, 1111, 1144, 1150, 1156, 1162, 1174, 1179, 1184, 1207, 1223, 1248, 1251, 1261, 1265, 1294, 1301, 1306, 1311, 1331, 1354, 1360, 1371, 1383, 1388, 1399, 1409, 1420, 1429, 1433, 1477, 1479, 1486, 1489, 1490, 1493, 1496, 1500, 1507, 1511, 1515, 1527, 1556, 1610, 1629, 1737, 1763, 2949, 3012, 3016, 3026, 3032, 3040, 3050, 3052, 3066, 3084, 3089, 3093, 3096, 3122, 3132, 3136, 3155, 3200, 3247, 3513, 3606, 3633
Zero-point energy: 990 kJ/mol
Entropy at 298.15 K (vibrations below 60 cm^-1 counted as 60): 700.1 J/(mol K)
Rotational constants (GHz): 0.410, 0.082, 0.076

### CO[C@H]1CCCCc2nn[nH]c21, C8H13N3O

Harmonic vibrations (cm^-1): 59, 74, 144, 160, 181, 239, 256, 303, 338, 363, 395, 452, 495, 512, 620, 646, 721, 742, 749, 826, 853, 907, 965, 985, 1013, 1021, 1062, 1092, 1114, 1117, 1151, 1172, 1184, 1193, 1220, 1232, 1246, 1270, 1279, 1322, 1348, 1352, 1386, 1391, 1393, 1398, 1410, 1482, 1486, 1488, 1494, 1497, 1504, 1519, 1532, 1643, 2963, 3010, 3014, 3021, 3032, 3041, 3073, 3075, 3080, 3093, 3100, 3147, 3664
Zero-point energy: 564 kJ/mol
Entropy at 298.15 K (vibrations below 60 cm^-1 counted as 60): 425.2 J/(mol K)
Rotational constants (GHz): 1.208, 0.937, 0.555

### NCn1ccnc1Oc1cc(CO)cc(C(F)(F)F)c1, C12H12F3N3O2

Harmonic vibrations (cm^-1): 6, 10, 19, 42, 49, 82, 106, 114, 126, 184, 192, 204, 237, 275, 304, 315, 335, 343, 363, 400, 426, 454, 468, 509, 542, 589, 602, 635, 650, 666, 681, 696, 714, 729, 743, 798, 857, 870, 880, 899, 902, 912, 926, 940, 991, 996, 1018, 1091, 1097, 1119, 1136, 1143, 1174, 1179, 1188, 1211, 1214, 1245, 1273, 1280, 1302, 1340, 1374, 1383, 1389, 1396, 1418, 1429, 1488, 1493, 1502, 1508, 1527, 1550, 1575, 1653, 1667, 1674, 3028, 3091, 3092, 3147, 3212, 3221, 3222, 3262, 3283, 3519, 3608, 3835
Zero-point energy: 630 kJ/mol
Entropy at 298.15 K (vibrations below 60 cm^-1 counted as 60): 585.0 J/(mol K)
Rotational constants (GHz): 0.495, 0.183, 0.143

### c1ncc(CNc2conn2)[nH]1, C6H7N5O

Harmonic vibrations (cm^-1): 46, 48, 65, 160, 189, 284, 323, 384, 537, 567, 601, 638, 646, 680, 694, 713, 758, 782, 816, 836, 852, 934, 974, 1011, 1018, 1057, 1094, 1114, 1120, 1139, 1251, 1264, 1276, 1283, 1315, 1379, 1391, 1407, 1454, 1500, 1514, 1519, 1624, 1668, 3008, 3080, 3253, 3264, 3301, 3588, 3656
Zero-point energy: 377 kJ/mol
Entropy at 298.15 K (vibrations below 60 cm^-1 counted as 60): 413.5 J/(mol K)
Rotational constants (GHz): 2.138, 0.587, 0.530